# Acidities (calculated, isolated molecules, 298.15 K, ±2 kJ/mol)

## FC(F)c1ccc(C2CCC2)[nH]1

{"ion_formed": "FC(F)c1ccc(C2CCC2)[n-]1", "atom": "N", "deprotonation_enthalpy_kj_per_mol": 1448}

## FCc1ccc(OC(F)(F)F)[nH]1

{"ion_formed": "FCc1ccc(OC(F)(F)F)[n-]1", "atom": "N", "deprotonation_enthalpy_kj_per_mol": 1406}

## Fc1ccc(-c2ccc(-c3cccs3)[nH]2)cc1

{"ion_formed": "Fc1ccc(-c2ccc(-c3cccs3)[n-]2)cc1", "atom": "N", "deprotonation_enthalpy_kj_per_mol": 1411}

## Fc1ccc(-c2ccc[nH]2)cc1

{"ion_formed": "Fc1ccc(-c2ccc[n-]2)cc1", "atom": "N", "deprotonation_enthalpy_kj_per_mol": 1450}

## Fc1ccc(-c2ccccc2)[nH]1

{"ion_formed": "Fc1ccc(-c2ccccc2)[n-]1", "atom": "N", "deprotonation_enthalpy_kj_per_mol": 1416}

## Fc1ccc(C2CC2)[nH]1

{"ion_formed": "Fc1ccc(C2CC2)[n-]1", "atom": "N", "deprotonation_enthalpy_kj_per_mol": 1448}

## Fc1ccc(Cl)[nH]1

{"ion_formed": "Fc1ccc(Cl)[n-]1", "atom": "N", "deprotonation_enthalpy_kj_per_mol": 1411}